# Calculated conformers (gas phase, atoms numbered as in the SMILES, hydrogens last, ±0.1 kcal/mol)

## C=C(CO/C=C\c1ccco1)[C@@H]1CO1

| conformer | shape | ΔE (kcal/mol) |
| --- | --- | --- |
| 1 | C1-C2-C3-O4 -125°; C2-C3-O4-C5 70°; C3-O4-C5-C6 -152°; C5-C6-C7-C8 -4°; C1-C2-C12-C13 74° | 0.00 |
| 2 | C1-C2-C3-O4 -126°; C2-C3-O4-C5 -172°; C3-O4-C5-C6 176°; C5-C6-C7-C8 2°; C1-C2-C12-C13 69° | 1.21 |
| 3 | C1-C2-C3-O4 4°; C2-C3-O4-C5 80°; C3-O4-C5-C6 -163°; C5-C6-C7-C8 -3°; C1-C2-C12-C13 72° | 1.72 |
| 4 | C1-C2-C3-O4 121°; C2-C3-O4-C5 168°; C3-O4-C5-C6 173°; C5-C6-C7-C8 -1°; C1-C2-C12-C13 72° | 1.75 |
| 5 | C1-C2-C3-O4 -129°; C2-C3-O4-C5 69°; C3-O4-C5-C6 -147°; C5-C6-C7-C8 175°; C1-C2-C12-C13 71° | 1.99 |

## CC(=O)C[C@@](N)(C#N)C(N)=O

| conformer | shape | ΔE (kcal/mol) |
| --- | --- | --- |
| 1 | C1-C2-C4-C5 148°; C2-C4-C5-N6 68°; C4-C5-N6-H17 -45°; C4-C5-C9-N10 156°; C5-C9-N10-H19 -9°; hydrogen bond N6-H···O3 2.15 Å | 0.00 |
| 2 | C1-C2-C4-C5 -157°; C2-C4-C5-N6 -64°; C4-C5-N6-H17 169°; C4-C5-C9-N10 105°; C5-C9-N10-H19 -175°; hydrogen bond N6-H···O3 2.09 Å | 1.35 |
| 3 | C1-C2-C4-C5 -180°; C2-C4-C5-N6 179°; C4-C5-N6-H17 174°; C4-C5-C9-N10 -131°; C5-C9-N10-H19 23° | 1.75 |